# Isomers, calculated (gas phase, 298.15 K, ±1.3 kJ/mol)

## C3H5N3O2S

isomer,enthalpy above the lowest of these (kJ/mol)
COCOc1nnns1,185.9
CS(=O)(=O)c1cnn[nH]1,124.7
CS(=O)(=O)c1c[nH]nn1,124.4
CS(=O)(=O)c1nnc[nH]1,79.5
NS(=O)(=O)c1cn[nH]c1,43.6
NS(=O)(=O)c1cnc[nH]1,0.0

## C12H17NO2

isomer,enthalpy above the lowest of these (kJ/mol)
CCC/C(=N/COc1ccccc1)OC,25.1
CCC/C(=N\COc1ccccc1)OC,0.0

## C16H16O2S3

isomer,enthalpy above the lowest of these (kJ/mol)
O=C(c1cccc2occc12)[C@H]1SC[C@H]2CSCC[C@H]2S1,31.9
O=C(c1cccc2occc12)[C@H]1SC[C@@H]2CSCC[C@H]2S1,19.6
O=C(c1cccc2occc12)[C@H]1SC[C@@H]2CSCC[C@@H]2S1,15.3
O=C(c1cccc2occc12)[C@H]1SC[C@H]2CSCC[C@@H]2S1,0.0